Conformers of CC(=O)NC/C=C/CO[N+](=O)[O-] (calculated, gas phase, atoms numbered as in the SMILES, hydrogens last, from a machine-learned potential, ±0.004 eV)

{"conformer": "1", "shape": "C1-C2-N4-C5 173°; C2-N4-C5-C6 -88°; N4-C5-C6-C7 -122°; C6-C7-C8-O9 -120°; C7-C8-O9-N10 76°", "energy_above_the_lowest_ev": 0.000}
{"conformer": "2", "shape": "C1-C2-N4-C5 176°; C2-N4-C5-C6 -81°; N4-C5-C6-C7 -122°; C6-C7-C8-O9 -108°; C7-C8-O9-N10 -76°", "energy_above_the_lowest_ev": 0.012}
{"conformer": "3", "shape": "C1-C2-N4-C5 175°; C2-N4-C5-C6 -81°; N4-C5-C6-C7 -121°; C6-C7-C8-O9 -119°; C7-C8-O9-N10 -176°", "energy_above_the_lowest_ev": 0.014}
{"conformer": "4", "shape": "C1-C2-N4-C5 177°; C2-N4-C5-C6 -90°; N4-C5-C6-C7 -122°; C6-C7-C8-O9 -120°; C7-C8-O9-N10 -176°", "energy_above_the_lowest_ev": 0.017}
{"conformer": "5", "shape": "C1-C2-N4-C5 -180°; C2-N4-C5-C6 113°; N4-C5-C6-C7 -5°; C6-C7-C8-O9 118°; C7-C8-O9-N10 175°", "energy_above_the_lowest_ev": 0.051}